## Conformers of CN(C)[C@]1(S(=O)(=O)c2cc(Br)nc(N[C@H]3CC[C@H]3/C=N/O)n2)CN1 (calculated, gas phase, atoms numbered as in the SMILES, hydrogens last, machine-learned potential, ±0.4 kJ/mol)

{"conformer": "1", "shape": "C1-N2-C4-S5 94°; N2-C4-S5-O6 170°; C4-S5-C8-C9 -125°; N12-C13-N14-C15 177°; C13-N14-C15-C16 174°", "energy_above_the_lowest_kj_per_mol": 0.00}
{"conformer": "2", "shape": "C1-N2-C4-S5 70°; N2-C4-S5-O6 -154°; C4-S5-C8-C9 -92°; N12-C13-N14-C15 -164°; C13-N14-C15-C16 -179°; hydrogen bond N24-H···N20 2.10 Å", "energy_above_the_lowest_kj_per_mol": 6.08}
{"conformer": "3", "shape": "C1-N2-C4-S5 68°; N2-C4-S5-O6 10°; C4-S5-C8-C9 -140°; N12-C13-N14-C15 -33°; C13-N14-C15-C16 -166°; hydrogen bond O21-H···O6 2.08 Å; hydrogen bond N24-H···O7 2.19 Å", "energy_above_the_lowest_kj_per_mol": 12.12}
{"conformer": "4", "shape": "C1-N2-C4-S5 57°; N2-C4-S5-O6 166°; C4-S5-C8-C9 97°; N12-C13-N14-C15 176°; C13-N14-C15-C16 -170°; hydrogen bond N24-H···O6 2.28 Å", "energy_above_the_lowest_kj_per_mol": 12.59}
{"conformer": "5", "shape": "C1-N2-C4-S5 64°; N2-C4-S5-O6 164°; C4-S5-C8-C9 -88°; N12-C13-N14-C15 -180°; C13-N14-C15-C16 170°; hydrogen bond N24-H···O6 2.21 Å", "energy_above_the_lowest_kj_per_mol": 14.56}